**Enthalpies of isomers (computed, isolated molecules, 298.15 K)**

**C6H10N2O3 (±0.2 kcal/mol)**

isomer                           relative enthalpy (kcal/mol)
CC(=O)N[C@@H]1C[C@H](N)C(=O)O1   0.0
CC(=O)N[C@@H]1C[C@@H](N)C(=O)O1  1.6

**C3H3BrO3 (±0.17 kcal/mol)**

isomer                   relative enthalpy (kcal/mol)
O=C(O)[C@@H]1O[C@H]1Br   0.0
O=C(O)[C@@H]1O[C@@H]1Br  1.4

**C9H13NO2S (±0.6 kcal/mol)**

isomer                           relative enthalpy (kcal/mol)
Nc1ccc(C[C@@H](O)[C@@H](O)S)cc1  0.0
Nc1ccc([C@@H](O)[C@H](O)CS)cc1   0.5
NCCC(=O)C[C@@H](O)c1cccs1        10.9
COCN(C)C(=O)Cc1cccs1             15.5
CN(C)CC(=O)OCc1cccs1             17.0
CSCC(=O)N(C)Cc1ccco1             17.5
CN(C)CC(=O)[C@@H](O)c1cccs1      23.7
COC(S)(Cc1ccncc1)OC              25.0
CC(=O)N\C=C/C=C/C=C/[S@@](C)=O   39.5
CN(/C=C/c1ccco1)C[S@@](C)=O      53.1
C=C[C@@H](C#CC)N/C=C\S(C)(=O)=O  75.0
C#CC[C@@H](C=C)N/C=C\S(C)(=O)=O  75.5

**C12H16BrN5O3S (±0.3 kcal/mol)**

isomer                                                relative enthalpy (kcal/mol)
O=C(COC(=O)n1nnc(Br)n1)[C@@H]1CCC[C@H]2NCS[C@H]2C1    0.0
O=C(COC(=O)n1nnc(Br)n1)[C@@H]1CCC[C@H]2NCS[C@@H]2C1   1.0
O=C(COC(=O)n1nnc(Br)n1)[C@@H]1CCC[C@@H]2NCS[C@H]2C1   1.4
O=C(COC(=O)n1nnc(Br)n1)[C@@H]1CCC[C@@H]2NCS[C@@H]2C1  4.1

**C10H11NO3 (±0.6 kcal/mol)**

isomer                          relative enthalpy (kcal/mol)
CCC(=O)Nc1cccc(C(=O)O)c1        0.0
Cc1cccc(NC(=O)CC(=O)O)c1        0.6
COC(=O)Cc1cccc(C(N)=O)c1        8.5
CC(=O)OCC(=O)Nc1ccccc1          12.1
COC(=O)CC(=O)Nc1ccccc1          12.6
CC(=O)CC(=O)Nc1cccc(O)c1        15.6
CC(=O)c1cccc(NC(=O)CO)c1        19.2
O=Cc1cccc(NC(=O)CCO)c1          23.5
O=CCC(=O)Nc1cccc(CO)c1          28.8
COc1cccc(NC(=O)CC=O)c1          34.3
COCC(=O)Nc1cccc(C=O)c1          34.4
CC(=O)CCc1cccc([N+](=O)[O-])c1  85.8

**C7H10O2 (±0.19 kcal/mol)**

isomer                     relative enthalpy (kcal/mol)
CO/C=C/[C@@H]1C[C@H]1C=O   0.0
CO/C=C/[C@@H]1C[C@@H]1C=O  1.3
CO/C=C\[C@@H]1C[C@@H]1C=O  1.4
CO/C=C\[C@@H]1C[C@H]1C=O   1.6